Computed acidities (isolated molecules, 298.15 K, machine-learned potential, ±0.5 kcal/mol):

**Cc1ccc(C)c(C(N)=O)c1**

ion formed                atom  deprotonation enthalpy (kcal/mol)
Cc1ccc(C)c(C([NH-])=O)c1  N     355.9

**CC(=O)OC1CC(S)CO1**

ion formed              atom  deprotonation enthalpy (kcal/mol)
CC(=O)OC1CC([S-])CO1    S     342.9
[CH2-]C(=O)OC1CC(S)CO1  C     365.3